Computed bonds broken and formed (gas phase, 298.15 K, bond dissociation enthalpies in kJ/mol, from a machine-learned potential, ±2 kJ/mol)

COC(C)=NCc1ccc(N)cc1 + ammonia, N -> Nc1ccc(N)cc1 + CN=C(C)OC: ΔH 31 kJ/mol
  broken: C-C in COC(C)=NCc1ccc(N)cc1 385, N-H in ammonia, N 449
  formed: C-N in Nc1ccc(N)cc1 430, C-H in CN=C(C)OC 373